Enthalpies of isomers (computed, gas phase, 298.15 K)

C11H16OSi (±0.6 kcal/mol)

| isomer | relative enthalpy (kcal/mol) |
| --- | --- |
| C[Si](C)(C)O/C=C\c1ccccc1 | 0.0 |
| C[Si](C)(C)CC(=O)c1ccccc1 | 9.4 |
| C=CCCO[SiH2]Cc1ccccc1 | 30.2 |
| c1ccc(CCO[SiH2]C2CC2)cc1 | 35.6 |
| Cc1ccc(CO[SiH2]C2CC2)cc1 | 35.8 |
| C[Si](C)(C)[C@@H]1O[C@H]1c1ccccc1 | 41.1 |
| C[Si](C)(C)/C=C/C=C/c1ccco1 | 46.9 |
| C=C(/C=C/[Si](C)(C)C)c1ccco1 | 50.7 |
| O=CC[C@@H]([SiH3])CCc1ccccc1 | 51.3 |
| C[Si](C)(C)[C@@H]1C=C(c2ccco2)C1 | 59.0 |
| C[Si](C)(C)C1=C[C@@H](c2ccco2)C1 | 62.0 |
| C=C[C@@H]([SiH3])C[C@H](C=C)c1ccco1 | 87.6 |

C9H14O (±0.5 kcal/mol)

| isomer | relative enthalpy (kcal/mol) |
| --- | --- |
| C=C[C@@H]1C[C@H](C)CCC1=O | 0.0 |
| C=C[C@@H]1CC[C@H](C(C)=O)C1 | 3.6 |
| CC[C@@H]1CCC=C[C@H]1C=O | 4.7 |
| C=CO[C@@H](C)/C=C/C(=C)C | 32.7 |
| CC#C[C@@H]1CC[C@@H](OC)C1 | 38.3 |
| CC/C(=C/[C@@H]1CO1)C1CC1 | 52.4 |

C15H14ClNO (±0.3 kcal/mol)

| isomer | relative enthalpy (kcal/mol) |
| --- | --- |
| Nc1ccc(/C=C(\O)Cc2ccc(Cl)cc2)cc1 | 0.0 |
| Nc1ccc(/C=C(/O)Cc2ccc(Cl)cc2)cc1 | 2.7 |